Geometry, calculated (isolated molecules, Å, at the energy minimum):

c1cnc(CN[C@H]2CNCC[C@@H]3CCCC[C@@H]32)cn1, C15H24N4:

Rotational constants (GHz): 0.780, 0.184, 0.160

43
C15H24N4
C 4.17 1.11 2.18
H -0.73 1.60 -3.29
C 0.03 -0.49 0.20
H 3.22 4.55 1.07
H -0.33 -3.71 0.49
H -3.23 -1.72 -2.22
H 5.09 4.17 2.69
C -2.48 -0.58 -0.56
H 0.04 0.17 -2.63
C -2.22 -2.96 0.46
C -2.94 -1.61 0.48
H -1.50 -1.88 -1.96
H -1.91 2.01 -1.17
C -1.04 1.35 -1.18
C -2.33 -1.17 -1.96
H 0.85 -2.09 1.34
H -0.18 1.97 -0.92
H -2.59 -3.56 -0.37
C 4.53 3.34 2.28
H -3.30 0.15 -0.62
H 2.64 -0.76 1.17
H -4.00 -1.82 0.33
H 4.43 0.11 2.50
C 3.49 3.55 1.39
C -1.27 0.26 -0.12
N 2.79 2.54 0.87
H 2.57 0.09 -0.37
H -2.48 -3.49 1.38
H -2.85 -1.16 1.47
N 0.92 0.41 0.93
C 2.33 0.18 0.70
H 0.50 -0.82 -0.74
C 3.13 1.31 1.27
N 4.88 2.12 2.69
H -2.95 0.58 -3.05
H -1.56 0.75 0.82
C -0.87 0.78 -2.58
N -0.77 -2.83 0.29
C -0.14 -1.76 1.04
H 0.73 1.37 0.67
C -2.07 -0.07 -2.98
H -1.92 -0.50 -3.97
H -0.67 -1.50 1.97

SC#Cc1c(Cl)ncn1CCn1cnnn1, C8H7ClN6S:

Rotational constants (GHz): 0.565, 0.365, 0.276

23
C8H7ClN6S
N 0.06 1.30 0.87
C 1.41 0.46 2.36
N 0.51 1.21 3.04
C 1.17 0.48 1.00
H -2.34 0.89 -1.50
C -0.29 1.70 2.12
Cl 2.67 -0.38 3.14
H 1.93 -2.21 -2.68
S 2.97 -1.39 -2.42
H -2.44 0.52 0.23
C -1.77 0.58 -0.63
H 0.07 1.56 -1.18
C 1.81 -0.13 -0.09
N -0.82 -1.08 -2.11
N -0.47 -2.75 -0.74
H -1.08 2.58 -0.29
H -1.27 -1.79 0.99
C -1.03 -1.78 -0.06
C -0.65 1.58 -0.36
N -0.36 -2.28 -2.01
H -1.12 2.35 2.30
N -1.26 -0.75 -0.88
C 2.28 -0.67 -1.07

C1=C(Oc2ccccc2)[C@H]([C@H]2CO2)CC1, C13H14O2:

Rotational constants (GHz): 1.012, 0.468, 0.382

29
C13H14O2
O -1.84 -1.61 -1.72
H 0.49 -2.56 3.67
C -0.33 0.32 -1.38
C 0.34 -1.63 3.14
O 1.62 0.06 0.20
C -0.51 -1.16 -1.47
H 2.53 2.19 -1.25
C 1.02 0.73 -0.83
C -0.81 0.47 2.92
C 0.86 -0.16 1.32
H -1.20 -0.95 4.49
H 0.04 0.31 -3.50
H -1.53 1.19 3.28
H -0.20 1.70 1.26
H -1.01 -2.97 -0.31
C 0.70 2.17 -2.64
H 1.24 2.33 -3.57
C -0.62 -0.73 3.60
C -1.24 -1.92 -0.46
H -1.31 1.34 -3.06
C -0.06 0.77 1.78
H 1.81 -2.05 1.62
H -1.13 0.71 -0.75
C -0.32 1.02 -2.75
H 0.24 -1.69 -2.06
C 1.08 -1.36 2.00
H 0.21 3.12 -2.40
H -1.65 -1.40 0.39
C 1.58 1.74 -1.51